**Reaction energies (calculated, gas phase, 298.15 K, ±0.7 kcal/mol)**

reaction                                                                           type                                             reaction enthalpy (kcal/mol)  ΔG (kcal/mol)  log10 K
NC(=O)c1cncc(C(N)=O)c1 + ClCl → NC(=O)c1cncc(C(N)=O)c1Cl + Cl                      chlorination of the aromatic ring                -22.7                         -22.2          16.3
NC(=O)c1cncc(C(N)=O)c1 + O → N + NC(=O)c1cncc(C(=O)O)c1                            hydrolysis of the C(=O)-N bond                   0.7                           0.8            -0.6
NC(=O)c1cncc(C(N)=O)c1 + ClCl → NC(=O)c1cnc(Cl)c(C(N)=O)c1 + Cl                    chlorination of the aromatic ring                -28.7                         -28.1          20.6
NC(=O)c1cncc(C(N)=O)c1 + O[N+](=O)[O-] → NC(=O)c1cnc([N+](=O)[O-])c(C(N)=O)c1 + O  nitration of the aromatic ring with nitric acid  -24.5                         -23.0          16.9
NC(=O)c1cncc(C(N)=O)c1 + O[N+](=O)[O-] → NC(=O)c1cncc(C(N)=O)c1[N+](=O)[O-] + O    nitration of the aromatic ring with nitric acid  -20.0                         -17.8          13.1
NC(=O)c1cncc(C(N)=O)c1 + C → Cc1cncc(C(N)=O)c1 + NC=O                              exchange of groups with methane                  7.0                           3.9            -2.8
NC(=O)c1cncc(C=O)c1 + ClCl → NC(=O)c1cc(C=O)cnc1Cl + Cl                            chlorination of the aromatic ring                -28.3                         -27.7          20.3
NC(=O)c1cncc(C=O)c1 + C → Cc1cncc(C=O)c1 + NC=O                                    exchange of groups with methane                  6.5                           3.4            -2.5
NC(=O)c1cncc(C=O)c1 + NO → NC(=O)c1cncc(C=NO)c1 + O                                oxime formation                                  -13.3                         -12.1          8.9
NC(=O)c1cncc(C=O)c1 + C → C=O + Cc1cncc(C(N)=O)c1                                  exchange of groups with methane                  10.3                          8.4            -6.1
NC(=O)c1cncc(C=O)c1 + O[N+](=O)[O-] → NC(=O)c1cnc([N+](=O)[O-])c(C=O)c1 + O        nitration of the aromatic ring with nitric acid  -23.4                         -22.2          16.3
NC(=O)c1cncc(C=O)c1 + O[N+](=O)[O-] → NC(=O)c1cc(C=O)cnc1[N+](=O)[O-] + O          nitration of the aromatic ring with nitric acid  -23.8                         -22.4          16.4
NC(=O)c1cncc(C=O)c1 + ClCl → NC(=O)c1cncc(C=O)c1Cl + Cl                            chlorination of the aromatic ring                -23.8                         -23.4          17.2
NC(=O)c1cncc(C=O)c1 + CO → COC(O)c1cncc(C(N)=O)c1                                  addition of methanol to the carbonyl group       -9.5                          3.4            -2.5